Electron affinities of radicals, calculated (isolated molecules, 298.15 K, ±0.02 eV)

| radical | anion | electron affinity (eV) |
| --- | --- | --- |
| CCC1[N]C1c1ccncc1 | CCC1[N-]C1c1ccncc1 | 1.642 |
| CC(C)N[C](C#N)C(=O)O | CC(C)N[C-](C#N)C(=O)O | 2.119 |
| [NH]c1cnccc1Br | [NH-]c1cnccc1Br | 2.170 |
| CC(=O)[CH]C(c1ccccc1)c1ccncc1 | CC(=O)[CH-]C(c1ccccc1)c1ccncc1 | 2.301 |
| [CH2]C(=O)CC(c1ccccc1)c1ccncc1 | [CH2-]C(=O)CC(c1ccccc1)c1ccncc1 | 2.315 |
| [CH2]S(=O)(=O)c1ccc2cc(C(N)=O)oc2c1 | [CH2-]S(=O)(=O)c1ccc2cc(C(N)=O)oc2c1 | 2.606 |
| CS(=O)(=O)c1ccc2cc(C([NH])=O)oc2c1 | CS(=O)(=O)c1ccc2cc(C([NH-])=O)oc2c1 | 3.584 |
| [O]C(=O)OCBr | O=C([O-])OCBr | 4.331 |